## Proton affinities, computed (gas phase, 298.15 K, ±0.5 kcal/mol)

### CC(=O)C1SCC1OC(F)(F)F

ion formed: atom, proton affinity (kcal/mol)
- CC(=[OH+])C1SCC1OC(F)(F)F: O, 195.9
- CC(=O)C1[SH+]CC1OC(F)(F)F: S, 189.8

### CC(=O)C1SCCC1C(=O)O

- CC(=[OH+])C1SCCC1C(=O)O: O, 208.4
- CC(=O)C1[SH+]CCC1C(=O)O: S, 202.4

### CC(=O)C1SCCC2SC21

- CC(=O)C1SCCC2[SH+]C21: S, 205.8
- CC(=O)C1[SH+]CCC2SC21: S, 202.2
- CC(=[OH+])C1SCCC2SC21: O, 200.8

### CC(=O)C1SCCCS1

- CC(=[OH+])C1SCCCS1: O, 201.6
- CC(=O)C1SCCC[SH+]1: S, 201.3

### CC(=O)C1SCCc2nccnc2S1

- CC(=O)C1SCCc2ncc[nH+]c2S1: N, 221.2
- CC(=O)C1SCCc2[nH+]ccnc2S1: N, 216.5
- CC(=[OH+])C1SCCc2nccnc2S1: O, 203.8
- CC(=O)C1Sc2nccnc2CC[SH+]1: S, 202.7
- CC(=O)C1SCCc2nccnc2[SH+]1: S, 200.5